# Enthalpies of isomers (computed, gas phase, 298.15 K)

## C8H7N3OS (±0.6 kcal/mol)

isomer,relative enthalpy (kcal/mol)
O=C(Nc1ccsc1)c1c[nH]cn1,0.0
O=C(Nc1ccc[nH]1)c1ccsn1,4.5
c1ccc(OCc2ncns2)nc1,16.4
c1ccc(COc2nnsn2)cc1,36.2
c1coc(CSc2cnncn2)c1,55.2
C#CC(=O)n1cnc(C(=C)SC)n1,74.6

## C17H25N3O3S (±1 kcal/mol)

isomer,relative enthalpy (kcal/mol)
CC(=O)Nc1c(O)nsc1C(=O)N[C@H]1CCCCC[C@@H]2CCC[C@H]21,0.0
C=C[C@H]1CC[C@H](OC(=O)c2cn(C(C)(C)C)cn2)S[C@H](C(N)=O)C1,18.0

## C12H15FN2O2S (±0.3 kcal/mol)

isomer,relative enthalpy (kcal/mol)
CC(=O)c1cnc([C@H](O)[C@H]2CSCC[C@H]2F)cn1,0.0
CC(=O)c1cnc([C@H](O)[C@@H]2CSCC[C@@H]2F)cn1,0.4
CC(=O)c1cnc([C@H](O)[C@H]2CSCC[C@@H]2F)cn1,1.6
CC(=O)c1cnc([C@H](O)[C@@H]2CSCC[C@H]2F)cn1,3.1

## C10H13F3O2Si (±0.3 kcal/mol)

isomer,relative enthalpy (kcal/mol)
O[C@H]([SiH3])[C@H](O)Cc1ccc(C(F)(F)F)cc1,0.0
O[C@@H](Cc1ccc(C(F)(F)F)cc1)[C@H](O)[SiH3],0.1

## C11H17FN4O3S (±0.3 kcal/mol)

isomer,relative enthalpy (kcal/mol)
O/N=C/[C@H]1CCCC[C@@H]1[C@@H](F)c1c(NO)nsc1NO,0.0
O/N=C\[C@H]1CCCC[C@H]1[C@H](F)c1c(NO)nsc1NO,2.6
O/N=C/[C@H]1CCCC[C@H]1[C@@H](F)c1c(NO)nsc1NO,2.9
O/N=C/[C@H]1CCCC[C@H]1[C@H](F)c1c(NO)nsc1NO,3.6

## C7H12S (±0.18 kcal/mol)

isomer,relative enthalpy (kcal/mol)
C=CC[C@H]1C[C@@H]1SC,0.0
C=CC[C@H]1C[C@H]1SC,0.8

## C8H11F3N4S2 (±0.3 kcal/mol)

isomer,relative enthalpy (kcal/mol)
FC(F)[C@H]1CC[C@](F)(Cc2nn[nH]n2)SSC1,0.0
FC(F)[C@H]1CC[C@@](F)(Cc2nn[nH]n2)SSC1,2.6

## C10H11ClS (±0.2 kcal/mol)

isomer,relative enthalpy (kcal/mol)
CS[C@H]1C[C@H]1c1ccc(Cl)cc1,0.0
CS[C@H]1C[C@@H]1c1ccc(Cl)cc1,0.2